**Electron affinities of radicals, calculated (isolated molecules, 298.15 K, machine-learned potential, ±0.5 kcal/mol)**

radical: anion, electron affinity (kcal/mol)
- C#CC(C)(C)COC([CH2])=O: C#CC(C)(C)COC([CH2-])=O, 45.5
- C#CCC(C)(C)C([CH2])=O: C#CCC(C)(C)C([CH2-])=O, 47.8
- C#CCC(C)(C)[O]: C#CCC(C)(C)[O-], 51.4
- C#CC(C)(C)C[S]: C#CC(C)(C)C[S-], 51.8
- [C]#CCC(C)(C)C1CC1: [C-]#CCC(C)(C)C1CC1, 68.2
- [C]#CCC(C)(C)OC: [C-]#CCC(C)(C)OC, 69.3
- [C]#CC(C)(C)COC: [C-]#CC(C)(C)COC, 69.4
- [C]#CC(C)(C)Cc1ccccc1: [C-]#CC(C)(C)Cc1ccccc1, 71.3
- [C]#CC(C)(C)COC(C)=O: [C-]#CC(C)(C)COC(C)=O, 72.9
- [C]#CCC(C)(C)C(C)=O: [C-]#CCC(C)(C)C(C)=O, 74.6
- [C]#CCC(C)(C)C(F)(F)F: [C-]#CCC(C)(C)C(F)(F)F, 74.8
- [C]#CCC(C)(C)O: [C-]#CCC(C)(C)O, 75.0
- [C]#CC(C)(C)CS: [C-]#CC(C)(C)CS, 75.1
- [C]#CCC(C)(C)Br: [C-]#CCC(C)(C)Br, 75.5
- [C]#CCC(C)(C)C#N: [C-]#CCC(C)(C)C#N, 78.5
- [C]#CCC(C)(C)[N+](=O)[O-]: [C-]#CCC(C)(C)[N+](=O)[O-], 78.9